Distorted molecules, calculated positions (Å) and forces (kcal/mol/Å, ±0.2). Atoms in the order of the SMILES, hydrogens last

CC(=O)O/C=C\S

Energy above the relaxed shape: 2.5 kcal/mol

atom x y z Fx Fy Fz
C1 0.720 0.307 -2.136 8.2 27.2 -18.3
C2 1.070 0.108 -0.715 -24.7 3.4 -0.8
O3 2.155 0.071 -0.238 22.8 -3.2 7.3
O4 -0.077 0.023 0.021 7.8 -7.9 7.5
C5 0.107 -0.230 1.367 -60.8 4.1 7.4
C6 -0.991 -0.349 2.148 24.6 6.4 -11.3
S7 -2.656 -0.228 1.686 -3.4 -0.3 -7.1
H8 0.161 -0.512 -2.547 -10.1 -6.8 1.0
H9 1.646 0.393 -2.699 -0.7 1.7 -0.3
H10 0.148 1.257 -2.246 6.8 -18.6 1.7
H11 1.079 -0.248 1.749 28.9 -1.6 5.9
H12 -0.852 -0.446 3.206 3.0 -4.5 6.1
H13 -2.414 -0.050 0.381 -2.3 0.1 0.9

C=C[C@H](N/C=C/Cc1ccccc1)OC

Energy above the relaxed shape: 6.8 kcal/mol

atom x y z Fx Fy Fz
C1 2.743 3.349 -1.349 -0.4 0.7 -0.3
C2 3.252 2.193 -0.934 0.3 -0.9 0.3
C3 2.735 0.840 -1.336 -0.7 0.5 0.3
N4 1.386 0.883 -1.837 0.6 0.3 0.2
C5 0.365 1.107 -0.908 -0.5 0.0 0.0
C6 -0.859 0.577 -0.967 0.2 0.5 0.0
C7 -1.928 0.870 0.042 1.1 0.0 0.1
C8 -2.303 -0.352 0.850 -1.0 -6.4 4.4
C9 -1.328 -1.036 1.580 9.1 -30.2 26.1
C10 -1.602 -2.195 2.382 -112.5 78.6 -87.6
C11 -2.973 -2.620 2.355 36.5 -3.3 12.9
C12 -3.949 -1.949 1.628 7.4 1.7 0.1
C13 -3.613 -0.822 0.882 0.4 -0.2 0.4
O14 2.907 0.016 -0.192 0.0 -0.1 0.2
C15 2.598 -1.338 -0.445 0.2 0.2 -0.6
H16 1.885 3.379 -2.005 0.3 -0.2 0.2
H17 3.178 4.287 -1.033 0.0 0.0 -0.3
H18 4.111 2.166 -0.277 0.0 0.0 0.1
H19 3.349 0.437 -2.150 0.4 0.0 -0.4
H20 1.176 0.141 -2.485 -0.2 -0.4 -0.2
H21 0.637 1.789 -0.112 -0.1 -0.1 -0.1
H22 -1.103 -0.129 -1.755 0.1 -0.1 -0.2
H23 -1.574 1.655 0.715 0.1 0.1 0.0
H24 -2.825 1.255 -0.447 0.1 -0.3 0.2
H25 -0.305 -0.684 1.552 1.0 3.1 -2.1
H26 -0.895 -2.671 2.896 61.8 -41.7 45.7
H27 -3.230 -3.494 2.935 -4.0 -1.1 -0.3
H28 -4.970 -2.302 1.639 0.5 -0.7 0.6
H29 -4.378 -0.302 0.321 -0.3 0.2 -0.2
H30 3.182 -1.721 -1.289 -0.1 0.0 0.1
H31 2.857 -1.895 0.449 0.1 -0.1 0.2
H32 1.534 -1.475 -0.654 -0.2 -0.1 0.1

CC[C@H](OC(C)=O)C(F)(F)F

Energy above the relaxed shape: 34.6 kcal/mol

atom x y z Fx Fy Fz
C1 0.131 -2.018 1.166 -67.2 -53.0 -22.3
C2 1.015 -0.872 1.130 70.8 0.0 -45.2
C3 0.413 0.326 0.604 -71.4 76.2 -20.3
O4 -0.021 0.308 -0.794 43.8 -20.5 26.9
C5 -1.290 0.513 -1.046 -98.6 0.1 61.1
C6 -1.533 0.341 -2.509 -93.9 -45.4 13.4
O7 -2.180 0.744 -0.166 72.6 -14.8 -67.5
C8 1.189 1.583 0.677 114.1 80.8 -9.1
F9 2.431 1.478 0.025 -35.9 -14.1 -1.7
F10 1.605 1.953 1.900 -23.6 -23.9 14.0
F11 0.691 2.761 0.183 -17.8 -47.8 -1.0
H12 -0.374 -2.202 0.140 20.0 2.9 38.0
H13 -0.703 -1.886 1.903 13.9 1.9 -14.7
H14 0.642 -2.937 1.481 -1.0 6.8 -7.2
H15 1.334 -0.662 2.117 17.7 9.1 20.9
H16 1.903 -0.998 0.433 -13.8 -11.9 27.0
H17 -0.458 0.616 1.167 -18.8 -5.9 7.4
H18 -0.938 1.042 -2.963 29.3 33.0 -37.4
H19 -2.691 0.535 -2.694 60.4 -6.4 5.7
H20 -1.310 -0.718 -2.855 -0.7 32.9 12.0